Vibrations (calculated, gas phase, harmonic)

CN(CC#N)C(=O)CC(=O)O, C6H8N2O3:

Frequencies (harmonic, cm-1): 26, 32, 68, 88, 102, 156, 200, 268, 311, 341, 372, 418, 430, 492, 599, 634, 653, 688, 851, 887, 891, 925, 961, 972, 1038, 1141, 1157, 1238, 1245, 1287, 1302, 1347, 1382, 1434, 1459, 1471, 1485, 1500, 1508, 1546, 1693, 1837, 2298, 3045, 3070, 3076, 3114, 3116, 3151, 3186, 3387
Zero-point energy: 382 kJ/mol
Entropy at 298.15 K (vibrations below 60 cm^-1 counted as 60): 447.9 J/(mol K)
Rotational constants (GHz): 2.500, 0.545, 0.497

CN(C)[C@@H]1CO[C@@H](C(=O)O)C1, C7H13NO3:

Frequencies (harmonic, cm-1): 22, 65, 101, 128, 179, 254, 275, 282, 292, 330, 387, 445, 467, 490, 588, 697, 734, 754, 768, 809, 836, 919, 945, 963, 998, 1022, 1074, 1099, 1104, 1123, 1137, 1189, 1198, 1225, 1236, 1262, 1271, 1307, 1330, 1333, 1351, 1384, 1411, 1418, 1447, 1476, 1491, 1494, 1509, 1511, 1522, 1529, 1848, 2945, 2952, 3028, 3074, 3075, 3077, 3086, 3087, 3124, 3130, 3135, 3141, 3654
Zero-point energy: 542 kJ/mol
Entropy at 298.15 K (vibrations below 60 cm^-1 counted as 60): 430.1 J/(mol K)
Rotational constants (GHz): 2.405, 0.663, 0.605

CN(C)[C@@H]1CO[C@H](C(=O)O)C1, C7H13NO3:

Frequencies (harmonic, cm-1): 55, 76, 94, 133, 210, 235, 240, 316, 342, 367, 427, 438, 473, 506, 563, 668, 711, 748, 781, 837, 863, 924, 944, 958, 1006, 1030, 1066, 1072, 1094, 1124, 1130, 1177, 1201, 1211, 1243, 1250, 1284, 1312, 1326, 1336, 1351, 1376, 1396, 1420, 1446, 1478, 1490, 1498, 1507, 1513, 1526, 1535, 1838, 2943, 2948, 2952, 3045, 3070, 3086, 3096, 3102, 3136, 3150, 3152, 3175, 3669
Zero-point energy: 542 kJ/mol
Entropy at 298.15 K (vibrations below 60 cm^-1 counted as 60): 425.1 J/(mol K)
Rotational constants (GHz): 1.496, 1.031, 0.860

CN(C)CBBr, C3H9BBrN:

Frequencies (harmonic, cm-1): 55, 122, 168, 235, 269, 288, 367, 409, 448, 574, 728, 865, 920, 977, 1051, 1068, 1100, 1122, 1164, 1201, 1297, 1308, 1368, 1429, 1443, 1474, 1492, 1503, 1506, 1516, 2685, 2898, 2933, 2940, 3006, 3075, 3077, 3122, 3125
Zero-point energy: 325 kJ/mol
Entropy at 298.15 K (vibrations below 60 cm^-1 counted as 60): 372.9 J/(mol K)
Rotational constants (GHz): 7.717, 0.746, 0.704

CP(C)[C@@H]1CC[C@H](c2cccs2)C1, C11H17PS:

Frequencies (harmonic, cm-1): 15, 24, 53, 78, 120, 138, 192, 196, 207, 236, 263, 271, 308, 345, 387, 484, 526, 572, 599, 642, 683, 699, 705, 728, 745, 783, 822, 835, 839, 872, 874, 900, 911, 918, 939, 962, 966, 983, 1031, 1059, 1073, 1089, 1099, 1150, 1196, 1216, 1229, 1257, 1267, 1283, 1314, 1317, 1324, 1329, 1334, 1340, 1364, 1411, 1466, 1468, 1477, 1481, 1488, 1488, 1495, 1512, 1581, 3010, 3015, 3020, 3022, 3025, 3041, 3048, 3088, 3100, 3109, 3109, 3110, 3124, 3126, 3204, 3222, 3254
Zero-point energy: 667 kJ/mol
Entropy at 298.15 K (vibrations below 60 cm^-1 counted as 60): 500.1 J/(mol K)
Rotational constants (GHz): 1.604, 0.275, 0.264

C[C@@H](F)Oc1cccc(C(=O)Oc2ccccc2)c1, C15H13FO3:

Frequencies (harmonic, cm-1): 16, 30, 43, 57, 67, 82, 117, 170, 177, 225, 230, 258, 289, 317, 393, 396, 417, 442, 461, 477, 511, 549, 578, 598, 622, 627, 685, 694, 701, 754, 763, 809, 820, 840, 856, 884, 913, 920, 931, 938, 981, 990, 998, 1002, 1017, 1022, 1044, 1095, 1104, 1111, 1128, 1166, 1172, 1179, 1181, 1185, 1236, 1252, 1303, 1318, 1326, 1349, 1355, 1393, 1402, 1448, 1479, 1491, 1494, 1498, 1526, 1531, 1644, 1645, 1649, 1652, 1795, 3064, 3065, 3155, 3159, 3188, 3196, 3197, 3206, 3211, 3214, 3220, 3230, 3231
Zero-point energy: 653 kJ/mol
Entropy at 298.15 K (vibrations below 60 cm^-1 counted as 60): 548.8 J/(mol K)
Rotational constants (GHz): 0.928, 0.155, 0.139